Deprotonation enthalpies (calculated, isolated molecules, 298.15 K, from a machine-learned potential, ±2 kJ/mol):

CC(C)(C)C1CCCCN1:

ion formed: atom; deprotonation enthalpy (kJ/mol)
CC(C)(C)C1CCCC[N-]1: N; 1614

Sc1ccc2cc(CCCc3nccc4ccccc34)ccc2c1:

[S-]c1ccc2cc(CCCc3nccc4ccccc34)ccc2c1: S; 1394

O=C(O)C1CCCC(c2ccccc2)O1:

O=C([O-])C1CCCC(c2ccccc2)O1: O; 1414
O=C(O)[C-]1CCCC(c2ccccc2)O1: C; 1534

CC(=O)Nc1cscc1C(C)=O:

CC(=O)[N-]c1cscc1C(C)=O: N; 1448
[CH2-]C(=O)c1cscc1NC(C)=O: C; 1463
[CH2-]C(=O)Nc1cscc1C(C)=O: C; 1544